# Calculated bond dissociation enthalpies of OB(O)CCOc1nsnc1Nc1nnn[nH]1 (isolated molecules, 298.15 K, machine-learned potential, ±3 kJ/mol)

bond: radicals formed; bond dissociation enthalpy (kJ/mol)
- C-O: [CH2]CB(O)O + [O]c1nsnc1Nc1nnn[nH]1; 264.5
- C-C: [CH2]B(O)O + [CH2]Oc1nsnc1Nc1nnn[nH]1; 357.0
- N-H: OB(O)CCOc1nsnc1[N]c1nnn[nH]1 + [H] (hydrogen atom); 379.7
- C-H: OB(O)[CH]COc1nsnc1Nc1nnn[nH]1 + [H] (hydrogen atom); 404.4
- C-H: OB(O)C[CH]Oc1nsnc1Nc1nnn[nH]1 + [H] (hydrogen atom); 404.5
- C-N: OB(O)CCOc1[c]nsn1 + [NH]c1nnn[nH]1; 419.5
- N-H: OB(O)CCOc1nsnc1NC1=NN=N[N]1 + [H] (hydrogen atom); 426.9
- C-B: O[B]O + [CH2]COc1nsnc1Nc1nnn[nH]1; 434.0
- C-N: [NH]c1nsnc1OCCB(O)O + [c]1nnn[nH]1; 440.9
- C-O: [O]CCB(O)O + [c]1nsnc1Nc1nnn[nH]1; 442.6
- O-H: [O]B(O)CCOc1nsnc1Nc1nnn[nH]1 + [H] (hydrogen atom); 474.6
- B-O: [OH] (hydroxyl radical) + O[B]CCOc1nsnc1Nc1nnn[nH]1; 619.2